Star of single atoms of Mg, Mg21, calculated:

Start (Å):
Mg 0.08 6.45 0.08
Mg -0.57 4.62 0.04
Mg -1.21 2.94 -0.06
Mg -1.78 1.14 0.07
Mg -2.29 -0.65 -0.07
Mg -2.89 -2.49 0.01
Mg -3.51 -4.23 0.11
Mg -1.60 -3.75 -0.03
Mg -0.08 -2.70 0.00
Mg 1.36 -1.53 -0.05
Mg 2.79 -0.46 -0.02
Mg 4.32 0.64 -0.02
Mg 5.93 1.81 0.04
Mg 2.79 1.98 -0.03
Mg 0.91 1.97 0.13
Mg -2.83 1.94 0.03
Mg -4.63 1.97 0.03
Mg -4.27 0.83 -0.04
Mg 1.70 -3.62 -0.10
Mg 3.14 -4.86 0.05
Mg 2.87 -2.37 -0.01

Relaxed: Mg21
Energy released: 114.9 eV, ±2%

Heated to 2200 K, 1.5 ps at each temperature: Mg10 and 11 Mg